Conformers of O=C[C@H](Cl)CCc1ccc(F)cc1 (calculated, isolated molecules, atoms numbered as in the SMILES, hydrogens last, machine-learned potential, ±0.4 kJ/mol):

{"conformer": "1", "shape": "O1-C2-C3-Cl4 -142°; C2-C3-C5-C6 -69°; C3-C5-C6-C7 -64°; C5-C6-C7-C8 -77°", "energy_above_the_lowest_kj_per_mol": 0.0}
{"conformer": "2", "shape": "O1-C2-C3-Cl4 -169°; C2-C3-C5-C6 73°; C3-C5-C6-C7 -57°; C5-C6-C7-C8 109°", "energy_above_the_lowest_kj_per_mol": 1.2}
{"conformer": "3", "shape": "O1-C2-C3-Cl4 124°; C2-C3-C5-C6 -69°; C3-C5-C6-C7 -55°; C5-C6-C7-C8 110°", "energy_above_the_lowest_kj_per_mol": 1.8}
{"conformer": "4", "shape": "O1-C2-C3-Cl4 145°; C2-C3-C5-C6 66°; C3-C5-C6-C7 -175°; C5-C6-C7-C8 -92°", "energy_above_the_lowest_kj_per_mol": 2.6}
{"conformer": "5", "shape": "O1-C2-C3-Cl4 -138°; C2-C3-C5-C6 -69°; C3-C5-C6-C7 -179°; C5-C6-C7-C8 -93°", "energy_above_the_lowest_kj_per_mol": 4.6}